Conformers (computed, isolated molecules, atoms numbered as in the SMILES, hydrogens last, from a machine-learned potential, ±0.4 kJ/mol)

**C#CCC/C(=N\CC#CC)OC**

| conformer | shape | ΔE (kJ/mol) |
| --- | --- | --- |
| 1 | C2-C3-C4-C5 -178°; C3-C4-C5-N6 109°; C5-N6-C7-C8 -66°; C4-C5-O11-C12 178° | 0.00 |
| 2 | C2-C3-C4-C5 -64°; C3-C4-C5-N6 112°; C5-N6-C7-C8 75°; C4-C5-O11-C12 178° | 1.69 |
| 3 | C2-C3-C4-C5 -63°; C3-C4-C5-N6 113°; C5-N6-C7-C8 74°; C4-C5-O11-C12 177° | 1.72 |
| 4 | C2-C3-C4-C5 179°; C3-C4-C5-N6 98°; C5-N6-C7-C8 79°; C4-C5-O11-C12 177° | 4.16 |

**O=S(=O)(Nc1ccccc1)[C@@H]1CCCc2ccccc21**

| conformer | shape | ΔE (kJ/mol) |
| --- | --- | --- |
| 1 | O1-S2-N4-C5 -176°; S2-N4-C5-C6 -62°; O1-S2-C11-C12 -160° | 0.00 |
| 2 | O1-S2-N4-C5 46°; S2-N4-C5-C6 124°; O1-S2-C11-C12 -18° | 0.04 |
| 3 | O1-S2-N4-C5 175°; S2-N4-C5-C6 32°; O1-S2-C11-C12 79° | 1.64 |
| 4 | O1-S2-N4-C5 -55°; S2-N4-C5-C6 -139°; O1-S2-C11-C12 -180° | 5.87 |
| 5 | O1-S2-N4-C5 8°; S2-N4-C5-C6 -145°; O1-S2-C11-C12 69° | 8.72 |

**COC/C=C\C(=O)COC(C)=O**

| conformer | shape | ΔE (kJ/mol) |
| --- | --- | --- |
| 1 | C1-O2-C3-C4 -180°; O2-C3-C4-C5 177°; C4-C5-C6-O7 3°; C5-C6-C8-O9 180°; C6-C8-O9-C10 -74° | 0.00 |
| 2 | C1-O2-C3-C4 -180°; O2-C3-C4-C5 174°; C4-C5-C6-O7 9°; C5-C6-C8-O9 23°; C6-C8-O9-C10 69° | 4.13 |
| 3 | C1-O2-C3-C4 76°; O2-C3-C4-C5 -165°; C4-C5-C6-O7 -11°; C5-C6-C8-O9 -179°; C6-C8-O9-C10 73° | 4.45 |
| 4 | C1-O2-C3-C4 -75°; O2-C3-C4-C5 139°; C4-C5-C6-O7 33°; C5-C6-C8-O9 22°; C6-C8-O9-C10 67° | 7.36 |

**O=C(O[C@@H]1CCCOC1)c1nnoc1S(=O)(=O)CC(F)F**

| conformer | shape | ΔE (kJ/mol) |
| --- | --- | --- |
| 1 | O1-C2-O3-C4 7°; C2-O3-C4-C5 -161°; O1-C2-C10-N11 19°; O13-C14-S15-O16 -3°; C14-S15-C18-C19 -69°; O3 on C4 equatorial | 0.00 |
| 2 | O1-C2-O3-C4 -1°; C2-O3-C4-C5 -81°; O1-C2-C10-N11 164°; O13-C14-S15-O16 125°; C14-S15-C18-C19 67°; O3 on C4 equatorial | 6.75 |
| 3 | O1-C2-O3-C4 0°; C2-O3-C4-C5 -156°; O1-C2-C10-N11 -159°; O13-C14-S15-O16 3°; C14-S15-C18-C19 -166°; O3 on C4 equatorial | 7.53 |
| 4 | O1-C2-O3-C4 2°; C2-O3-C4-C5 -159°; O1-C2-C10-N11 1°; O13-C14-S15-O16 -116°; C14-S15-C18-C19 -74°; O3 on C4 equatorial | 8.36 |
| 5 | O1-C2-O3-C4 -1°; C2-O3-C4-C5 -156°; O1-C2-C10-N11 138°; O13-C14-S15-O16 156°; C14-S15-C18-C19 -83°; O3 on C4 equatorial | 11.09 |

**C[C@@H](CCCO)ON=O**

| conformer | shape | ΔE (kJ/mol) |
| --- | --- | --- |
| 1 | C1-C2-C3-C4 -164°; C2-C3-C4-C5 -57°; C3-C4-C5-O6 -54°; C4-C5-O6-H20 79°; C1-C2-O7-N8 88°; hydrogen bond O6-H···O7 2.18 Å | 0.00 |
| 2 | C1-C2-C3-C4 -178°; C2-C3-C4-C5 177°; C3-C4-C5-O6 -61°; C4-C5-O6-H20 -68°; C1-C2-O7-N8 91° | 1.55 |
| 3 | C1-C2-C3-C4 177°; C2-C3-C4-C5 58°; C3-C4-C5-O6 53°; C4-C5-O6-H20 66°; C1-C2-O7-N8 103° | 1.69 |
| 4 | C1-C2-C3-C4 -179°; C2-C3-C4-C5 175°; C3-C4-C5-O6 61°; C4-C5-O6-H20 178°; C1-C2-O7-N8 90° | 2.78 |
| 5 | C1-C2-C3-C4 -175°; C2-C3-C4-C5 -179°; C3-C4-C5-O6 -179°; C4-C5-O6-H20 -178°; C1-C2-O7-N8 92° | 4.05 |

**CCCCNc1cc(C#CF)c(C(=O)OCC=O)c(OCOC)c1**

| conformer | shape | ΔE (kJ/mol) |
| --- | --- | --- |
| 1 | C1-C2-C3-C4 -180°; C2-C3-C4-N5 -179°; C3-C4-N5-C6 -174°; C4-N5-C6-C7 165°; C8-C12-C13-O14 120° | 0.00 |
| 2 | C1-C2-C3-C4 69°; C2-C3-C4-N5 -77°; C3-C4-N5-C6 -174°; C4-N5-C6-C7 164°; C8-C12-C13-O14 119° | 9.58 |
| 3 | C1-C2-C3-C4 179°; C2-C3-C4-N5 64°; C3-C4-N5-C6 176°; C4-N5-C6-C7 15°; C8-C12-C13-O14 56° | 12.98 |
| 4 | C1-C2-C3-C4 -179°; C2-C3-C4-N5 65°; C3-C4-N5-C6 88°; C4-N5-C6-C7 -13°; C8-C12-C13-O14 56° | 13.80 |
| 5 | C1-C2-C3-C4 178°; C2-C3-C4-N5 61°; C3-C4-N5-C6 64°; C4-N5-C6-C7 23°; C8-C12-C13-O14 83° | 15.41 |